Reaction energies (computed, gas phase, 298.15 K, ±2 kJ/mol)

| reaction | reaction enthalpy (kJ/mol) |
| --- | --- |
| COOC[SiH3] + [H][H] ⇌ CO + OC[SiH3] | -276 |
| COOC[SiH3] + ClCl ⇌ [SiH3]COOCCl + Cl | -134 |
| COOC[SiH3] + ClCl ⇌ COOC([SiH3])Cl + Cl | -135 |